**Bonds broken and formed (computed, gas phase, 298.15 K, bond dissociation enthalpies in kcal/mol, machine-learned potential, ±0.5 kcal/mol)**

CC(CCC=O)[N+](=O)[O-] + chloromethane, CCl -> CCC(C)[N+](=O)[O-] + O=CCCl: ΔH 2.5 kcal/mol
  broken: C-C in CC(CCC=O)[N+](=O)[O-] 85.2, C-Cl in chloromethane, CCl 83.6
  formed: C-C in CCC(C)[N+](=O)[O-] 91.7, C-Cl in O=CCCl 74.6